# Reaction enthalpies from bond strengths (computed, isolated molecules, 298.15 K, bond dissociation enthalpies in kJ/mol, ±2 kJ/mol)

CC(C)C1CCN(CO)C(=O)C1 + bromine (BrBr) -> bromomethane (CBr) + CC(Br)C1CCN(CO)C(=O)C1
Broken: C-C in CC(C)C1CCN(CO)C(=O)C1 366.3, Br-Br in bromine (BrBr) 192.5
Formed: C-Br in bromomethane (CBr) 293.5, C-Br in CC(Br)C1CCN(CO)C(=O)C1 297.2
ΔH = 558.8 - 590.7 = -31.9 kJ/mol